## Heats of reaction (computed, gas phase, 298.15 K, machine-learned potential, ±4 kJ/mol)

reaction: type; reaction enthalpy (kJ/mol); ΔG (kJ/mol)
CS(=O)(=O)c1nccc(C=O)n1 + O[N+](=O)[O-] ⇌ CS(=O)(=O)c1nc(C=O)cc([N+](=O)[O-])n1 + O: nitration of the aromatic ring with nitric acid; -99; -93
CS(=O)(=O)c1nccc(C=O)n1 + [H][H] ⇌ CS(=O)(=O)c1nccc(CO)n1: hydrogenation of the C=O bond; -84; -48
O=C(O)C1(SCc2ccnnc2)CNCNC1 + ClCl ⇌ O=C(O)C1(SCc2ccnnc2Cl)CNCNC1 + Cl: chlorination of the aromatic ring; -120; -115
O=C(O)C1(SCc2ccnnc2)CNCNC1 + OO ⇌ O=C(O)C1(S(=O)Cc2ccnnc2)CNCNC1 + O: oxidation of the sulfur atom with hydrogen peroxide; -217; -208